A distorted molecule, computed positions (bohr) and forces (hartree/bohr, ±0.00018). Atoms in the order of the SMILES, hydrogens last

**C#CC/C=C\OC[Si](C)(C)C**

Energy above the relaxed shape: 0.0409 hartree

C1: at (7.742, -2.716, -6.098); force (0.0633, -0.0475, -0.0155)
C2: at (6.037, -1.359, -5.717); force (-0.0785, 0.0662, 0.0355)
C3: at (3.843, 0.343, -4.971); force (-0.0086, -0.0269, -0.0011)
C4: at (4.328, 2.352, -3.020); force (0.0386, -0.0026, -0.0250)
C5: at (3.013, 2.772, -0.954); force (-0.0372, -0.0581, -0.0389)
O6: at (0.859, 1.339, -0.495); force (0.0115, 0.0176, 0.0236)
C7: at (-0.051, 1.684, 2.087); force (-0.0232, -0.0195, -0.0239)
Si8: at (-2.967, -0.415, 2.406); force (-0.0194, 0.0359, 0.0257)
C9: at (-2.073, -3.640, 2.050); force (0.0645, -0.0558, 0.0015)
C10: at (-4.464, 0.191, 5.697); force (0.0951, 0.0281, -0.0226)
C11: at (-5.280, 0.539, -0.048); force (-0.0042, -0.0079, -0.0220)
H12: at (9.341, -3.898, -6.445); force (-0.0051, 0.0025, -0.0003)
H13: at (3.235, 1.239, -6.728); force (-0.0047, -0.0004, 0.0018)
H14: at (2.244, -0.853, -4.219); force (0.0169, 0.0094, -0.0138)
H15: at (6.015, 3.481, -3.398); force (-0.0068, 0.0007, 0.0063)
H16: at (3.453, 4.128, 0.302); force (0.0121, 0.0456, 0.0440)
H17: at (1.351, 1.339, 3.467); force (0.0220, -0.0132, 0.0124)
H18: at (-0.600, 3.583, 2.453); force (-0.0072, 0.0233, -0.0053)
H19: at (-0.454, -4.259, 3.551); force (-0.0407, 0.0152, -0.0316)
H20: at (-1.022, -3.861, 0.173); force (-0.0152, 0.0026, 0.0218)
H21: at (-3.551, -5.100, 2.083); force (0.0035, 0.0074, 0.0020)
H22: at (-2.848, -0.213, 7.040); force (-0.0220, 0.0014, -0.0080)
H23: at (-5.936, -0.985, 5.967); force (-0.0520, -0.0360, 0.0143)
H24: at (-4.871, 2.183, 5.863); force (-0.0086, 0.0038, 0.0027)
H25: at (-4.440, 0.219, -1.967); force (-0.0053, 0.0116, 0.0146)
H26: at (-6.008, 2.467, 0.191); force (0.0075, -0.0028, -0.0046)
H27: at (-6.967, -0.671, -0.082); force (0.0036, -0.0005, 0.0063)